Heats of reaction, computed (isolated molecules, 298.15 K, from a machine-learned potential, ±3 kJ/mol)

reaction,type,ΔH (kJ/mol),Gibbs energy of reaction (kJ/mol)
C=CCNS(=O)(=O)c1cccc(CO)c1 + [H][H] → CCCNS(=O)(=O)c1cccc(CO)c1,hydrogenation of the C=C bond,-128.2,-91.4
C=CCNS(=O)(=O)c1cccc(CO)c1 + Br → O=S(=O)(NCCCBr)c1cccc(CO)c1,addition of hydrogen bromide to the C=C bond,-76.2,-26.8
C=CCNS(=O)(=O)c1cccc(CO)c1 + ClCl → C=CCNS(=O)(=O)c1cccc(CO)c1Cl + Cl,chlorination of the aromatic ring,-110.0,-104.0
C=CCNS(=O)(=O)c1cccc(CO)c1 + BrBr → O=S(=O)(NCC(Br)CBr)c1cccc(CO)c1,addition of bromine to the C=C bond,-125.7,-72.2
C=CCNS(=O)(=O)c1cccc(CO)c1 + O[N+](=O)[O-] → C=CCNS(=O)(=O)c1ccc([N+](=O)[O-])c(CO)c1 + O,nitration of the aromatic ring with nitric acid,-114.6,-104.0
C=CCNS(=O)(=O)c1cccc(CO)c1 + ClCl → C=CC(Cl)NS(=O)(=O)c1cccc(CO)c1 + Cl,chlorination of a saturated carbon,-127.2,-122.9
C=CCNS(=O)(=O)c1cccc(CO)c1 + C → C=CCNS(=O)(=O)c1cccc(C)c1 + CO,exchange of groups with methane,18.1,7.5
C=CCNS(=O)(=O)c1cccc(CO)c1 + C → C=CC + CNS(=O)(=O)c1cccc(CO)c1,exchange of groups with methane,17.2,7.2
O=S(=O)(c1ccccc1)c1cccs1 + O[N+](=O)[O-] → O=[N+]([O-])c1ccc(S(=O)(=O)c2cccs2)cc1 + O,nitration of the aromatic ring with nitric acid,-118.8,-112.2
O=S(=O)(c1ccccc1)c1cccs1 + ClCl → O=S(=O)(c1cccc(Cl)c1)c1cccs1 + Cl,chlorination of the aromatic ring,-119.1,-115.9
O=S(=O)(c1ccccc1)c1cccs1 + O[N+](=O)[O-] → O=[N+]([O-])c1ccccc1S(=O)(=O)c1cccs1 + O,nitration of the aromatic ring with nitric acid,-92.0,-84.1
O=S(=O)(c1ccccc1)c1cccs1 + ClCl → O=S(=O)(c1ccccc1)c1sccc1Cl + Cl,chlorination of the aromatic ring,-108.4,-104.8
C=CC(COC)SC=CC(=O)OC + O → COCC(SC=CC(=O)OC)C(C)O,addition of water to the C=C bond,-50.7,-2.1
C=CC(COC)SC=CC(=O)OC + ClCl → C=CC(SC=CC(=O)OC)C(Cl)OC + Cl,chlorination of a saturated carbon,-136.3,-132.6
C=CC(COC)SC=CC(=O)OC + C → C=CC + COCCSC=CC(=O)OC,exchange of groups with methane,18.4,8.7
C=CC(COC)SC=CC(=O)OC + O → C=CC(COC)SC=CC(=O)O + CO,hydrolysis of the C(=O)-O bond,20.2,14.9
C=CC(COC)SC=CC(=O)OC + Br → COCC(SC=CC(=O)OC)C(C)Br,addition of hydrogen bromide to the C=C bond,-74.4,-27.7
C=CC(COC)SC=CC(=O)OC + BrBr → C=CC(COC)SC(Br)C(Br)C(=O)OC,addition of bromine to the C=C bond,-78.3,-28.1
C=CC(COC)SC=CC(=O)OC + ClCl → C=CC(COC)SC=CC(=O)OCCl + Cl,chlorination of a saturated carbon,-117.2,-112.5
C=CC(COC)SC=CC(=O)OC + [H][H] → C=CC(COC)SCCC(=O)OC,hydrogenation of the C=C bond,-101.5,-65.1
CC(=O)CC(O)C[N+](=O)[O-] + 3 [H][H] → CC(=O)CC(O)CN + 2 O,reduction of the nitro group with hydrogen,-437.0,-422.9
CC(=O)CC(O)C[N+](=O)[O-] + NO → CC(CC(O)C[N+](=O)[O-])=NO + O,oxime formation,-40.3,-30.5
CC(=O)CC(O)C[N+](=O)[O-] + C → CC(=O)CC(C)O + C[N+](=O)[O-],exchange of groups with methane,13.8,2.3
CC(=O)CC(O)C[N+](=O)[O-] + CO → COC(C)(O)CC(O)C[N+](=O)[O-],addition of methanol to the carbonyl group,-30.8,27.8
CC(=O)CC(O)C[N+](=O)[O-] + C#N → CC(O)(C#N)CC(O)C[N+](=O)[O-],addition of hydrogen cyanide to the carbonyl group,-43.8,9.3
CC(=O)CC(O)C[N+](=O)[O-] + O → CC(O)(O)CC(O)C[N+](=O)[O-],hydration of the carbonyl group,-29.9,23.3
CC(=O)CC(O)C[N+](=O)[O-] → CC(=O)CC(=O)C[N+](=O)[O-] + [H][H],loss of hydrogen from the alcohol,85.8,49.5
CC(=O)CC(O)C[N+](=O)[O-] + CN → CN=C(C)CC(O)C[N+](=O)[O-] + O,imine formation with methylamine,-9.1,-3.6
COC(=O)C=Cc1ccncc1 + O[N+](=O)[O-] → COC(=O)C=Cc1ccnc([N+](=O)[O-])c1 + O,nitration of the aromatic ring with nitric acid,-118.2,-112.5
COC(=O)C=Cc1ccncc1 + BrBr → COC(=O)C(Br)C(Br)c1ccncc1,addition of bromine to the C=C bond,-86.9,-37.3
COC(=O)C=Cc1ccncc1 + [H][H] → COC(=O)CCc1ccncc1,hydrogenation of the C=C bond,-110.8,-72.7
COC(=O)C=Cc1ccncc1 + O → COC(=O)CC(O)c1ccncc1,addition of water to the C=C bond,-34.2,16.9
COC(=O)C=Cc1ccncc1 + O[N+](=O)[O-] → COC(=O)C=Cc1ccncc1[N+](=O)[O-] + O,nitration of the aromatic ring with nitric acid,-101.1,-93.9
COC(=O)C=Cc1ccncc1 + Cl → COC(=O)CC(Cl)c1ccncc1,addition of hydrogen chloride to the C=C bond,-44.1,2.3
COC(=O)C=Cc1ccncc1 + Br → COC(=O)CC(Br)c1ccncc1,addition of hydrogen bromide to the C=C bond,-52.9,-6.6
COC(=O)C=Cc1ccncc1 + Cl → COC(=O)C(Cl)Cc1ccncc1,addition of hydrogen chloride to the C=C bond,-36.3,10.0